Isomers, calculated (isolated molecules, 298.15 K)

C6H12N6 (±0.02 eV)

isomer: ΔH relative to the lowest isomer listed (eV)
CC(C)c1nnc(NN)nc1N: 0.000
C=C[C@@](N)(N(C)C)n1ncnn1: 1.253

C16H23N3O2S (±0.014 eV)

O=C(Nc1ccoc1)[C@@H]1CC[C@@H]2[C@@H]1CS[C@@H]1NCCCN[C@H]21: 0.048
O=C(Nc1ccoc1)[C@@H]1CC[C@@H]2[C@H]1CS[C@@H]1NCCCN[C@H]21: 0.007
O=C(Nc1ccoc1)[C@@H]1CC[C@@H]2[C@@H]1CS[C@H]1NCCCN[C@@H]21: 0.021
O=C(Nc1ccoc1)[C@@H]1CC[C@H]2[C@@H]1CS[C@@H]1NCCCN[C@@H]21: 0.000

C10H8N4O2 (±0.011 eV)

O=[N+]([O-])c1cccc(/C=C/n2ccnn2)c1: 0.000
O=[N+]([O-])c1cccc(/C=C\n2ccnn2)c1: 0.112

C6H15BN2O4S2 (±0.011 eV)

NS(=O)(=O)[C@@]1(S)CCC[C@H](B(O)O)NC1: 0.073
NS(=O)(=O)[C@@]1(S)CCC[C@@H](B(O)O)NC1: 0.000